## Enthalpies of homolysis (calculated, isolated molecules, 298.15 K, from a machine-learned potential, ±0.02 eV)

### NCC=CF

bond: radicals formed | enthalpy of homolysis (eV)
C-N: amino radical, [NH2] + [CH2]C=CF | 3.059
C-H: N[CH]C=CF + hydrogen atom, [H] | 3.350
C-C: [CH2]N + [CH]=CF | 4.197
N-H: [NH]CC=CF + hydrogen atom, [H] | 4.354
C-H: NC[C]=CF + hydrogen atom, [H] | 4.842
C-H: NCC=[C]F + hydrogen atom, [H] | 4.883
C-F: [CH]=CCN + fluorine atom, [F] | 5.370

### NC(=O)N1CCCOC1

C-N: N[C]=O + C1C[N]COC1 | 3.952
C-H: NC(=O)N1[CH]CCOC1 + hydrogen atom, [H] | 4.048
C-H: NC(=O)N1[CH]OCCC1 + hydrogen atom, [H] | 4.059
C-N: amino radical, [NH2] + O=[C]N1CCCOC1 | 4.136
C-H: NC(=O)N1CC[CH]OC1 + hydrogen atom, [H] | 4.187
C-H: NC(=O)N1C[CH]COC1 + hydrogen atom, [H] | 4.394
N-H: [NH]C(=O)N1CCCOC1 + hydrogen atom, [H] | 4.656

### COCCOC(=O)O

C-O: methyl radical, [CH3] + [O]CCOC(=O)O | 3.653
C-O: methoxy radical, C[O] + [CH2]COC(=O)O | 3.718
C-C: [CH2]OC + [CH2]OC(=O)O | 3.748
C-O: [CH2]COC + [O]C(=O)O | 3.897
C-H: CO[CH]COC(=O)O + hydrogen atom, [H] | 4.096
C-H: [CH2]OCCOC(=O)O + hydrogen atom, [H] | 4.188
C-H: COC[CH]OC(=O)O + hydrogen atom, [H] | 4.301
C-O: COCC[O] + O=[C]O | 4.398
O-H: COCCOC([O])=O + hydrogen atom, [H] | 4.779
C-O: COCCO[C]=O + hydroxyl radical, [OH] | 4.831

### Cc1cccc(F)c1F

C-H: [CH2]c1cccc(F)c1F + hydrogen atom, [H] | 3.917
C-C: methyl radical, [CH3] + Fc1[c]cccc1F | 4.614
C-H: Cc1c[c]cc(F)c1F + hydrogen atom, [H] | 4.926
C-H: Cc1[c]ccc(F)c1F + hydrogen atom, [H] | 4.933
C-H: Cc1cc[c]c(F)c1F + hydrogen atom, [H] | 5.006
C-F: Cc1ccc[c]c1F + fluorine atom, [F] | 5.406
C-F: Cc1[c]c(F)ccc1 + fluorine atom, [F] | 5.424

### COCC=CN[N+](=O)[O-]

N-N: COCC=C[NH] + O=[N+][O-] | 1.598
C-O: methoxy radical, C[O] + [CH2]C=CN[N+](=O)[O-] | 3.069
C-H: CO[CH]C=CN[N+](=O)[O-] + hydrogen atom, [H] | 3.395
C-O: methyl radical, [CH3] + [O]CC=CN[N+](=O)[O-] | 3.641
N-H: COCC=C[N][N+](=O)[O-] + hydrogen atom, [H] | 3.868
C-H: [CH2]OCC=CN[N+](=O)[O-] + hydrogen atom, [H] | 4.234
C-C: [CH2]OC + [CH]=CN[N+](=O)[O-] | 4.412
C-N: [CH]=CCOC + [NH][N+](=O)[O-] | 4.600
C-H: COCC=[C]N[N+](=O)[O-] + hydrogen atom, [H] | 4.879
C-H: COC[C]=CN[N+](=O)[O-] + hydrogen atom, [H] | 4.892

### FC(F)C(Br)CS

C-Br: FC(F)[CH]CS + bromine atom, [Br] | 2.987
C-S: [CH2]C(Br)C(F)F + sulfanyl radical, [SH] | 3.174
C-C: FC(F)[CH]Br + [CH2]S | 3.647
S-H: FC(F)C(Br)C[S] + hydrogen atom, [H] | 3.815
C-C: F[CH]F + SC[CH]Br | 3.933
C-H: FC(F)C(Br)[CH]S + hydrogen atom, [H] | 4.051
C-H: FC(F)[C](Br)CS + hydrogen atom, [H] | 4.242
C-H: F[C](F)C(Br)CS + hydrogen atom, [H] | 4.316
C-F: fluorine atom, [F] + F[CH]C(Br)CS | 5.066

### C=CCSSC

C-S: allyl radical, [CH2]C=C + CS[S] | 1.959
C-S: C=CCS[S] + methyl radical, [CH3] | 2.575
S-S: C=CC[S] + C[S] | 2.852
C-H: C=C[CH]SSC + hydrogen atom, [H] | 3.625
C-H: [CH2]SSCC=C + hydrogen atom, [H] | 4.146
C-C: vinyl radical, [CH]=C + [CH2]SSC | 4.150
C-H: C=[C]CSSC + hydrogen atom, [H] | 4.699
C-H: [CH]=CCSSC + hydrogen atom, [H] | 4.843

### 3-fluoropyridine, Fc1cccnc1

C-H: Fc1[c]nccc1 + hydrogen atom, [H] | 4.688
C-H: Fc1cc[c]nc1 + hydrogen atom, [H] | 4.706
C-H: Fc1c[c]cnc1 + hydrogen atom, [H] | 4.906
C-H: Fc1[c]ccnc1 + hydrogen atom, [H] | 4.971
C-F: fluorine atom, [F] + [c]1cccnc1 | 5.440